**Torsional profiles (computed, gas phase, the rest relaxed at each angle, atoms numbered as in the SMILES, hydrogens last, from a machine-learned potential, ±0.4 kJ/mol)**

**C=C=CC(C)=O**

C2-C3-C4-C5 angle (degrees)	relative energy (kJ/mol)
-165	10
-150	13
-135	17
-120	22
-105	27
-90	28
-75	24
-60	17
-45	10
-30	4
-15	1
0	0
15	1
30	4
45	10
60	17
75	24
90	28
105	27
120	22
135	17
150	13
165	10
180	9

**C#CCC(=O)S**

C2-C3-C4-O5 angle (degrees)	relative energy (kJ/mol)
-165	0
-150	1
-135	2
-120	4
-105	5
-90	5
-75	6
-60	7
-45	6
-30	6
-15	5
0	5
15	5
30	6
45	6
60	7
75	6
90	5
105	5
120	4
135	2
150	1
165	0
180	0

**C=CN1C(=O)CC(=O)NC1=O**

C1-C2-N3-C4 angle (degrees)	relative energy (kJ/mol)
-165	1
-150	2
-135	4
-120	8
-105	11
-90	11
-75	9
-60	6
-45	4
-30	2
-15	0
0	0
15	0
30	2
45	4
60	6
75	9
90	11
105	11
120	8
135	4
150	2
165	1
180	1

**COc1ccc([C@@H]2C=COC2)cc1**

C1-O2-C3-C4 angle (degrees)	relative energy (kJ/mol)
-165	2
-150	5
-135	9
-120	12
-105	12
-90	13
-75	13
-60	11
-45	9
-30	4
-15	1
0	0
15	1
30	4
45	9
60	11
75	12
90	12
105	12
120	12
135	9
150	5
165	2
180	1

**CC(C)(C)CN=C=S**

C2-C5-N6-C7 angle (degrees)	relative energy (kJ/mol)
-165	3
-150	3
-135	3
-120	2
-105	2
-90	2
-75	1
-60	1
-45	1
-30	0
-15	0
0	0
15	0
30	0
45	1
60	1
75	1
90	2
105	2
120	2
135	3
150	3
165	3
180	3